# Electron affinities of radicals (calculated, gas phase, 298.15 K, ±0.5 kcal/mol)

| radical | anion | electron affinity (kcal/mol) |
| --- | --- | --- |
| FC(F)C1=CN=N[N]1 | FC(F)c1cnn[n-]1 | 90.2 |
| [CH2]C(=O)c1ccncc1N | [CH2-]C(=O)c1ccncc1N | 56.3 |
| CC(=O)c1ccncc1[NH] | CC(=O)c1ccncc1[NH-] | 57.6 |